Reaction enthalpies from bond strengths (calculated, gas phase, 298.15 K, bond dissociation enthalpies in kJ/mol, ±2 kJ/mol)

C[Si](C)(CC=O)c1[nH]c(Br)nc1C(=O)NC=O + hydrogen peroxide, OO -> water, O + C[Si](C)(CC(=O)O)c1[nH]c(Br)nc1C(=O)NC=O
Broken: H-C in C[Si](C)(CC=O)c1[nH]c(Br)nc1C(=O)NC=O 380.9, O-O in hydrogen peroxide, OO 209.5
Formed: H-O in water, O 496.4, C-O in C[Si](C)(CC(=O)O)c1[nH]c(Br)nc1C(=O)NC=O 449.9
ΔH = 590.4 - 946.3 = -355.9 kJ/mol

C#CC(=O)C(=O)C(C)=O + hydrogen fluoride, F -> C#CC(=O)C(=O)F + acetaldehyde, CC=O
Broken: C-C in C#CC(=O)C(=O)C(C)=O 286.1, F-H in hydrogen fluoride, F 570.3
Formed: C-F in C#CC(=O)C(=O)F 480.5, C-H in acetaldehyde, CC=O 372.9
ΔH = 856.4 - 853.4 = 3.0 kJ/mol